Computed bond strengths (gas phase, 298.15 K, some bonds left out, ±2 kJ/mol)

**C=CC1CNCO1**

| bond | radicals formed | bond dissociation enthalpy (kJ/mol) |
| --- | --- | --- |
| C-C | vinyl radical ([CH]=C) + [CH]1CNCO1 | 405.8 |
| C-H | [CH]=CC1CNCO1 + hydrogen atom ([H]) | 467.8 |
| C-H | C=[C]C1CNCO1 + hydrogen atom ([H]) | 455.3 |
| C-H | C=C[C]1CNCO1 + hydrogen atom ([H]) | 333.3 |
| C-H | C=CC1[CH]NCO1 + hydrogen atom ([H]) | 402.4 |
| N-H | C=CC1C[N]CO1 + hydrogen atom ([H]) | 390.1 |
| C-H | C=CC1CN[CH]O1 + hydrogen atom ([H]) | 393.1 |

**C=CC1CNCSC1**

| bond | radicals formed | bond dissociation enthalpy (kJ/mol) |
| --- | --- | --- |
| C-C | vinyl radical ([CH]=C) + [CH]1CNCSC1 | 415.9 |
| C-H | [CH]=CC1CNCSC1 + hydrogen atom ([H]) | 464.4 |
| C-H | C=[C]C1CNCSC1 + hydrogen atom ([H]) | 450.8 |
| C-H | C=C[C]1CNCSC1 + hydrogen atom ([H]) | 353.3 |
| N-H | C=CC1C[N]CSC1 + hydrogen atom ([H]) | 400.2 |
| C-H | C=CC1CN[CH]SC1 + hydrogen atom ([H]) | 379.8 |
| C-H | C=CC1[CH]SCNC1 + hydrogen atom ([H]) | 393.7 |

**C=CC1CNSC1C**

| bond | radicals formed | bond dissociation enthalpy (kJ/mol) |
| --- | --- | --- |
| C-C | vinyl radical ([CH]=C) + CC1[CH]CNS1 | 415.9 |
| C-C | C=CC1[CH]SNC1 + methyl radical ([CH3]) | 341.0 |
| C-H | [CH]=CC1CNSC1C + hydrogen atom ([H]) | 465.1 |
| C-H | C=[C]C1CNSC1C + hydrogen atom ([H]) | 449.5 |
| C-H | C=C[C]1CNSC1C + hydrogen atom ([H]) | 352.5 |
| C-H | C=CC1[CH]NSC1C + hydrogen atom ([H]) | 396.6 |
| N-H | C=CC1C[N]SC1C + hydrogen atom ([H]) | 329.2 |
| C-H | C=CC1CNS[C]1C + hydrogen atom ([H]) | 380.1 |
| C-H | [CH2]C1SNCC1C=C + hydrogen atom ([H]) | 419.7 |

**C=CC1COCC(C#N)C1Cc1ccsn1**

| bond | radicals formed | bond dissociation enthalpy (kJ/mol) |
| --- | --- | --- |
| C-C | vinyl radical ([CH]=C) + N#CC1COC[CH]C1Cc1ccsn1 | 426.0 |
| C-C | C=CC1COC[CH]C1Cc1ccsn1 + [C]#N | 509.2 |
| C-C | C=CC1[CH]C(C#N)COC1 + [CH2]c1ccsn1 | 342.2 |
| C-C | [CH2]C1C(C#N)COCC1C=C + [c]1ccsn1 | 438.4 |
| C-H | [CH]=CC1COCC(C#N)C1Cc1ccsn1 + hydrogen atom ([H]) | 467.8 |
| C-H | C=[C]C1COCC(C#N)C1Cc1ccsn1 + hydrogen atom ([H]) | 453.8 |
| C-H | C=C[C]1COCC(C#N)C1Cc1ccsn1 + hydrogen atom ([H]) | 368.7 |
| C-H | C=CC1[CH]OCC(C#N)C1Cc1ccsn1 + hydrogen atom ([H]) | 417.9 |
| C-H | C=CC1CO[CH]C(C#N)C1Cc1ccsn1 + hydrogen atom ([H]) | 406.0 |
| C-H | C=CC1COC[C](C#N)C1Cc1ccsn1 + hydrogen atom ([H]) | 388.3 |
| C-H | C=CC1COCC(C#N)[C]1Cc1ccsn1 + hydrogen atom ([H]) | 414.4 |
| C-H | C=CC1COCC(C#N)C1[CH]c1ccsn1 + hydrogen atom ([H]) | 378.3 |
| C-H | C=CC1COCC(C#N)C1Cc1[c]csn1 + hydrogen atom ([H]) | 490.7 |
| C-H | C=CC1COCC(C#N)C1Cc1c[c]sn1 + hydrogen atom ([H]) | 490.8 |

**C=CC1COCC1C#N**

| bond | radicals formed | bond dissociation enthalpy (kJ/mol) |
| --- | --- | --- |
| C-C | vinyl radical ([CH]=C) + N#CC1[CH]COC1 | 417.1 |
| C-C | C=CC1[CH]COC1 + [C]#N | 494.5 |
| C-H | [CH]=CC1COCC1C#N + hydrogen atom ([H]) | 467.6 |
| C-H | C=[C]C1COCC1C#N + hydrogen atom ([H]) | 456.1 |
| C-H | C=C[C]1COCC1C#N + hydrogen atom ([H]) | 352.8 |
| C-H | C=CC1[CH]OCC1C#N + hydrogen atom ([H]) | 393.0 |
| C-H | C=CC1CO[CH]C1C#N + hydrogen atom ([H]) | 393.7 |
| C-H | C=CC1COC[C]1C#N + hydrogen atom ([H]) | 380.8 |

**C=CC1CSCC(OC(F)(F)F)C1SC**

| bond | radicals formed | bond dissociation enthalpy (kJ/mol) |
| --- | --- | --- |
| C-C | vinyl radical ([CH]=C) + CSC1[CH]CSCC1OC(F)(F)F | 413.3 |
| C-O | C=CC1CSC[CH]C1SC + [O]C(F)(F)F | 411.6 |
| C-O | C=CC1CSCC([O])C1SC + F[C](F)F | 434.6 |
| C-F | C=CC1CSCC(O[C](F)F)C1SC + fluorine atom ([F]) | 537.8 |
| C-S | C=CC1[CH]C(OC(F)(F)F)CSC1 + C[S] | 304.7 |
| C-S | C=CC1CSCC(OC(F)(F)F)C1[S] + methyl radical ([CH3]) | 311.4 |
| C-H | [CH]=CC1CSCC(OC(F)(F)F)C1SC + hydrogen atom ([H]) | 467.2 |
| C-H | C=[C]C1CSCC(OC(F)(F)F)C1SC + hydrogen atom ([H]) | 454.8 |
| C-H | C=C[C]1CSCC(OC(F)(F)F)C1SC + hydrogen atom ([H]) | 350.4 |
| C-H | C=CC1[CH]SCC(OC(F)(F)F)C1SC + hydrogen atom ([H]) | 393.7 |
| C-H | C=CC1CS[CH]C(OC(F)(F)F)C1SC + hydrogen atom ([H]) | 391.0 |
| C-H | C=CC1CSC[C](OC(F)(F)F)C1SC + hydrogen atom ([H]) | 410.2 |
| C-H | C=CC1CSCC(OC(F)(F)F)[C]1SC + hydrogen atom ([H]) | 393.7 |
| C-H | [CH2]SC1C(C=C)CSCC1OC(F)(F)F + hydrogen atom ([H]) | 397.4 |